## Torsional energies (calculated, isolated molecules, the rest relaxed at each angle, atoms numbered as in the SMILES, hydrogens last, ±0.1 kcal/mol)

### C=CC=C=CC

C1-C2-C3-C4 angle (degrees)  relative energy (kcal/mol)
-150                         1.5
-120                         5.0
-90                          6.0
-60                          4.0
-30                          2.6
0                            2.3
30                           2.6
60                           4.0
90                           6.0
120                          5.0
150                          1.5
180                          0.0

### C#C[C@@H]1C[C@@H]1/C=C/O

C4-C5-C6-C7 angle (degrees)  relative energy (kcal/mol)
-150                         2.2
-120                         1.5
-90                          2.5
-60                          3.4
-30                          2.4
0                            1.4
30                           0.5
60                           1.1
90                           1.8
120                          0.6
150                          0.0
180                          1.2

### C1CC1N1CC1

C2-C3-N4-C5 angle (degrees)  relative energy (kcal/mol)
-150                         1.4
-120                         3.6
-90                          3.2
-60                          2.0
-30                          3.1
0                            6.4
30                           3.1
60                           2.0
90                           3.2
120                          3.6
150                          1.4
180                          0.0

### CC[C@@H](Cl)c1ccncc1

C1-C2-C3-Cl4 angle (degrees)  relative energy (kcal/mol)
-150                          3.1
-120                          5.5
-90                           2.2
-60                           0.5
-30                           3.6
0                             5.9
30                            2.9
60                            0.0
90                            2.0
120                           4.1
150                           1.5
180                           0.0

### CC(=O)NC1CCCCC1

C2-N4-C5-C6 angle (degrees)  relative energy (kcal/mol)
-150                         0.0
-120                         0.3
-90                          0.1
-60                          0.6
-30                          3.5
0                            5.2
30                           3.5
60                           0.6
90                           0.1
120                          0.3
150                          0.0
180                          0.8